# Reaction energies (computed, isolated molecules, 298.15 K, from a machine-learned potential, ±2 kJ/mol)

| reaction | type | heat of reaction (kJ/mol) | ΔG (kJ/mol) |
| --- | --- | --- | --- |
| NCc1cc(S)[nH]n1 + C (methane) -> CN (methylamine) + Cc1cc(S)[nH]n1 | exchange of groups with methane | 15 | 7 |
| NCc1cc(S)[nH]n1 + ClCl (chlorine) -> NCc1n[nH]c(S)c1Cl + Cl (hydrogen chloride) | chlorination of the aromatic ring | -111 | -110 |